Calculated geometry (isolated molecules, Å, at the energy minimum):

28
C7H16BNO2S
C -1.1667 1.1668 -0.9219
C -1.4306 0.5447 -2.3159
H 0.0335 -2.5992 -1.3876
C -0.1200 -0.1484 -2.7114
H -2.2463 -0.1754 -2.2629
H -1.7166 1.2927 -3.0528
C 0.5412 -0.4937 -1.3740
O 1.7079 0.0875 1.5135
O -0.3676 1.1064 1.8930
H -0.5440 -0.5742 4.5845
H -1.8691 0.7807 -0.1853
C -0.1212 0.9404 3.2868
H 0.3408 -1.9482 0.2294
N -0.1741 -0.4500 3.6554
H -0.2629 -1.0282 -3.3398
C 0.2756 0.7793 -0.5360
H -1.1645 -1.5663 -0.6070
H 0.7363 -0.8800 3.5944
H 0.9517 1.5516 -0.9280
H 0.5275 0.5443 -3.2492
H -1.2875 2.2482 -0.9259
B 0.5593 0.6415 1.0168
H -0.9178 1.4738 3.7979
H 2.3471 -2.0185 -1.8233
C -0.0943 -1.7280 -0.7445
S 2.3511 -0.7131 -1.5302
H 2.2751 -0.2463 0.8071
H 0.8361 1.4116 3.5167
SMILES: C[C@@]1(S)CCC[C@H]1B(O)OCN